Calculated interaction energies (gas phase, molecules kept rigid in the shapes that they have in contact, zero with the same shapes far apart, ±0.1 kcal/mol)

dimethyl ether (COC) and fluoroform (FC(F)F), O···C

distance (Å)	interaction energy (kcal/mol)
2.74	-1.5
2.94	-3.8
3.14	-4.3
3.34	-4.0
3.54	-3.5
3.84	-2.7
4.14	-2.0
4.64	-1.3
5.14	-0.9
6.14	-0.4
7.14	-0.3
9.14	-0.1

O=C(O)/C=C/F and dimethylamine (CNC), H···N

distance (Å)	interaction energy (kcal/mol)
1.27	-4.3
1.47	-14.1
1.67	-16.1
1.87	-15.0
2.07	-12.9
2.37	-9.5
2.67	-6.8
3.17	-3.8
3.67	-2.2
4.67	-0.8
5.67	-0.4
7.67	-0.1

[SiH4] and ethylene glycol (OCCO), Si···O

distance (Å)	interaction energy (kcal/mol)
2.73	-1.1
2.93	-2.2
3.13	-2.5
3.33	-2.3
3.53	-2.0
3.83	-1.5
4.13	-1.1
4.63	-0.6
5.13	-0.3
6.13	-0.1
7.13	0.0
9.13	0.0

methoxide (C[O-]) and methanol (CO), O···H

distance (Å)	interaction energy (kcal/mol)
0.96	-7.4
1.16	-32.8
1.36	-37.5
1.56	-35.3
1.76	-31.0
2.06	-24.2
2.36	-18.7
2.86	-12.3
3.36	-8.5
4.36	-4.7
5.36	-2.9
7.36	-1.4

fluoride ([F-]) and thiophene (c1ccsc1), F···H

distance (Å)	interaction energy (kcal/mol)
1.11	-9.2
1.31	-20.4
1.51	-22.6
1.71	-21.4
1.91	-18.9
2.21	-15.0
2.51	-11.7
3.01	-7.8
3.51	-5.3
4.51	-2.7
5.51	-1.5
7.51	-0.6

CC#CC#[N+][O-] and hydrogen cyanide (C#N), O···H

distance (Å)	interaction energy (kcal/mol)
1.68	-1.8
1.88	-4.2
2.08	-4.7
2.28	-4.4
2.48	-3.9
2.78	-3.1
3.08	-2.5
3.58	-1.7
4.08	-1.2
5.08	-0.7
6.08	-0.4
8.08	-0.2